Electron affinities of radicals, calculated (gas phase, 298.15 K, machine-learned potential, ±2 kJ/mol)

radical: anion; electron affinity (kJ/mol)
C=C(C=C[CH]C#N)c1ccc(N)cc1: C=C(C=C[CH-]C#N)c1ccc(N)cc1; 180.1
CC(C)(C)CC(=O)[C](O)C1CO1: CC(C)(C)CC(=O)[C-](O)C1CO1; 182.0
C=C(C=CCC#N)c1ccc([NH])cc1: C=C(C=CCC#N)c1ccc([NH-])cc1; 200.4
CC(C)(C)[CH]C(=O)C(O)C1CO1: CC(C)(C)[CH-]C(=O)C(O)C1CO1; 231.7
CC(C)(C)CC(=O)C([O])C1CO1: CC(C)(C)CC(=O)C([O-])C1CO1; 260.9
[CH2]S(=O)(=O)CC(=N)O: [CH2-]S(=O)(=O)CC(=N)O; 267.2
CS(=O)(=O)[CH]C(=N)O: CS(=O)(=O)[CH-]C(=N)O; 280.4
[O]c1cnc(F)cn1: [O-]c1cnc(F)cn1; 296.2
CSc1oc(Br)cc1C([NH])=O: CSc1oc(Br)cc1C([NH-])=O; 318.7
CS(=O)(=O)CC(=N)[O]: CS(=O)(=O)CC(=N)[O-]; 343.7